# Electron affinities of radicals, calculated (gas phase, 298.15 K, machine-learned potential, ±2 kJ/mol)

radical	anion	electron affinity (kJ/mol)
N#C[C]1CCN(S)C(=O)C1	N#C[C-]1CCN(S)C(=O)C1	183
N#CC1CCN([S])C(=O)C1	N#CC1CCN([S-])C(=O)C1	234